Conformers (calculated, isolated molecules, atoms numbered as in the SMILES, hydrogens last, from a machine-learned potential, ±0.4 kJ/mol):

NN[C@H]1C[C@H]2CSC[C@@H](CO)[C@H]2C[C@H]1NCOc1cnc[nH]1

| conformer | shape | ΔE (kJ/mol) |
| --- | --- | --- |
| 1 | H23-N1-N2-C3 149°; N1-N2-C3-C4 -97°; C8-C9-C10-O11 176°; C9-C10-O11-H37 64°; C13-C14-N15-C16 -102°; N2 on C3 axial; C6 on C5 axial; C9 on C12 equatorial; N15 on C14 equatorial; C4 on C5 equatorial; C10 on C9 equatorial; C13 on C12 axial; hydrogen bond N22-H···O11 1.97 Å | 0.0 |
| 2 | H23-N1-N2-C3 82°; N1-N2-C3-C4 153°; C8-C9-C10-O11 176°; C9-C10-O11-H37 172°; C13-C14-N15-C16 -153°; N2 on C3 axial; C6 on C5 axial; C9 on C12 equatorial; N15 on C14 equatorial; C4 on C5 equatorial; C10 on C9 equatorial; C13 on C12 axial | 2.9 |
| 3 | H23-N1-N2-C3 83°; N1-N2-C3-C4 46°; C8-C9-C10-O11 176°; C9-C10-O11-H37 173°; C13-C14-N15-C16 173°; N2 on C3 axial; C6 on C5 axial; C9 on C12 equatorial; N15 on C14 equatorial; C4 on C5 equatorial; C10 on C9 equatorial; C13 on C12 axial | 7.5 |
| 4 | H23-N1-N2-C3 -91°; N1-N2-C3-C4 58°; C8-C9-C10-O11 -70°; C9-C10-O11-H37 80°; C13-C14-N15-C16 -51°; N2 on C3 axial; C6 on C5 axial; C9 on C12 equatorial; N15 on C14 equatorial; C4 on C5 equatorial; C10 on C9 equatorial; C13 on C12 axial | 8.2 |
| 5 | H23-N1-N2-C3 -168°; N1-N2-C3-C4 154°; C8-C9-C10-O11 53°; C9-C10-O11-H37 -70°; C13-C14-N15-C16 -162°; N2 on C3 axial; C6 on C5 axial; C9 on C12 equatorial; N15 on C14 equatorial; C4 on C5 equatorial; C10 on C9 equatorial; C13 on C12 axial; hydrogen bond N1-H···N15 2.28 Å | 10.9 |

NN[C@H]1C[C@H]2CSC[C@@H](CO)[C@@H]2C[C@H]1NCOc1cnc[nH]1

| conformer | shape | ΔE (kJ/mol) |
| --- | --- | --- |
| 1 | H23-N1-N2-C3 -85°; N1-N2-C3-C4 164°; C8-C9-C10-O11 -53°; C9-C10-O11-H37 -175°; C13-C14-N15-C16 -65°; N2 on C3 equatorial; C6 on C5 equatorial; C9 on C12 equatorial; N15 on C14 axial; C4 on C5 equatorial; C10 on C9 equatorial; C13 on C12 equatorial | 0.0 |
| 2 | H23-N1-N2-C3 -154°; N1-N2-C3-C4 65°; C8-C9-C10-O11 67°; C9-C10-O11-H37 -27°; C13-C14-N15-C16 -58°; hydrogen bond N22-H···O11 1.91 Å | 2.0 |
| 3 | H23-N1-N2-C3 -178°; N1-N2-C3-C4 62°; C8-C9-C10-O11 -53°; C9-C10-O11-H37 -174°; C13-C14-N15-C16 -176°; N2 on C3 equatorial; C6 on C5 equatorial; C9 on C12 equatorial; N15 on C14 axial; C4 on C5 equatorial; C10 on C9 equatorial; C13 on C12 equatorial | 20.8 |

NN[C@H]1C[C@@H]2CSC[C@H](CO)[C@H]2C[C@H]1NCOc1cnc[nH]1

| conformer | shape | ΔE (kJ/mol) |
| --- | --- | --- |
| 1 | H23-N1-N2-C3 153°; N1-N2-C3-C4 59°; C8-C9-C10-O11 88°; C9-C10-O11-H37 98°; C13-C14-N15-C16 -84°; N2 on C3 axial; C6 on C5 equatorial; C9 on C12 equatorial; N15 on C14 equatorial; C4 on C5 equatorial; C10 on C9 equatorial; C13 on C12 equatorial; hydrogen bond O11-H···N20 2.06 Å | 0.0 |
| 2 | H23-N1-N2-C3 164°; N1-N2-C3-C4 156°; C8-C9-C10-O11 53°; C9-C10-O11-H37 70°; C13-C14-N15-C16 -158°; N2 on C3 axial; C6 on C5 equatorial; C9 on C12 equatorial; N15 on C14 equatorial; C4 on C5 equatorial; C10 on C9 equatorial; C13 on C12 equatorial; hydrogen bond N22-H···N15 2.21 Å | 6.2 |
| 3 | H23-N1-N2-C3 153°; N1-N2-C3-C4 69°; C8-C9-C10-O11 -71°; C9-C10-O11-H37 174°; C13-C14-N15-C16 -172°; N2 on C3 axial; C6 on C5 equatorial; C9 on C12 equatorial; N15 on C14 equatorial; C4 on C5 equatorial; C10 on C9 equatorial; C13 on C12 equatorial; hydrogen bond N22-H···N15 2.25 Å | 6.6 |
| 4 | H23-N1-N2-C3 -32°; N1-N2-C3-C4 69°; C8-C9-C10-O11 -71°; C9-C10-O11-H37 172°; C13-C14-N15-C16 -172°; N2 on C3 axial; C6 on C5 equatorial; C9 on C12 equatorial; N15 on C14 equatorial; C4 on C5 equatorial; C10 on C9 equatorial; C13 on C12 equatorial; hydrogen bond N22-H···N15 2.24 Å | 7.4 |
| 5 | H23-N1-N2-C3 153°; N1-N2-C3-C4 68°; C8-C9-C10-O11 54°; C9-C10-O11-H37 72°; C13-C14-N15-C16 -168°; N2 on C3 axial; C6 on C5 equatorial; C9 on C12 equatorial; N15 on C14 equatorial; C4 on C5 equatorial; C10 on C9 equatorial; C13 on C12 equatorial | 15.8 |

C=C/C=N/OC(=O)CC1CC1

| conformer | shape | ΔE (kJ/mol) |
| --- | --- | --- |
| 1 | C1-C2-C3-N4 180°; C3-N4-O5-C6 179°; N4-O5-C6-O7 -180°; O5-C6-C8-C9 177°; C6-C8-C9-C10 -158° | 0.0 |
| 2 | C1-C2-C3-N4 -180°; C3-N4-O5-C6 -179°; N4-O5-C6-O7 2°; O5-C6-C8-C9 -164°; C6-C8-C9-C10 86° | 0.2 |
| 3 | C1-C2-C3-N4 -180°; C3-N4-O5-C6 -178°; N4-O5-C6-O7 -1°; O5-C6-C8-C9 171°; C6-C8-C9-C10 -156° | 0.3 |
| 4 | C1-C2-C3-N4 -180°; C3-N4-O5-C6 -179°; N4-O5-C6-O7 179°; O5-C6-C8-C9 -76°; C6-C8-C9-C10 -143° | 0.9 |
| 5 | C1-C2-C3-N4 -179°; C3-N4-O5-C6 -179°; N4-O5-C6-O7 -1°; O5-C6-C8-C9 -103°; C6-C8-C9-C10 153° | 1.1 |

CC(=O)O[SiH2]Cc1ccc(C#N)cc1

| conformer | shape | ΔE (kJ/mol) |
| --- | --- | --- |
| 1 | C1-C2-O4-Si5 178°; C2-O4-Si5-C6 -59°; O4-Si5-C6-C7 -41°; Si5-C6-C7-C8 97° | 0.0 |
| 2 | C1-C2-O4-Si5 -178°; C2-O4-Si5-C6 -65°; O4-Si5-C6-C7 -175°; Si5-C6-C7-C8 -87° | 3.4 |
| 3 | C1-C2-O4-Si5 -178°; C2-O4-Si5-C6 178°; O4-Si5-C6-C7 -61°; Si5-C6-C7-C8 -87° | 6.0 |
| 4 | C1-C2-O4-Si5 180°; C2-O4-Si5-C6 180°; O4-Si5-C6-C7 180°; Si5-C6-C7-C8 -89° | 6.8 |

CN(c1cc2nnncc2cn1)[C@H]1C[C@H](/C=N\O)CCCCO1

| conformer | shape | ΔE (kJ/mol) |
| --- | --- | --- |
| 1 | C1-N2-C3-C4 -1°; C1-N2-C13-C14 -66°; C14-C15-C16-N17 81°; C16-N17-O18-H35 178° | 0.0 |
| 2 | C1-N2-C3-C4 -9°; C1-N2-C13-C14 -73°; C14-C15-C16-N17 165°; C16-N17-O18-H35 -178° | 1.5 |
| 3 | C1-N2-C3-C4 -4°; C1-N2-C13-C14 -93°; C14-C15-C16-N17 71°; C16-N17-O18-H35 -179° | 7.9 |
| 4 | C1-N2-C3-C4 167°; C1-N2-C13-C14 -73°; C14-C15-C16-N17 164°; C16-N17-O18-H35 -177° | 12.4 |
| 5 | C1-N2-C3-C4 -7°; C1-N2-C13-C14 154°; C14-C15-C16-N17 154°; C16-N17-O18-H35 178° | 18.7 |